Computed tautomers (gas phase, 298.15 K, ±1.2 to 4 kJ/mol)

tautomer A: tautomer B, ΔH (A to B) (kJ/mol), ΔG (A to B) (kJ/mol)
C=CCC(=O)N(C)CS(C)=O: C=CC=C(O)N(C)CS(C)=O, 60.9, 65.4
COC(=O)CC=COC(C)=O: COC(O)=CC=COC(C)=O, 85.7, 85.7
COC(=O)CC=COC(C)=O: C=C(O)OC=CC=C(O)OC, 188.2, 191.9
COC(=O)CC=COC(C)=O: C=C(O)OC=CCC(=O)OC, 106.9, 109.6
O=[N+]([O-])CC=Cc1cccc(Br)c1: [O-][N+](O)=CC=Cc1cccc(Br)c1, 20.9, 21.6
Fc1ccc(C2CN=NN2)cc1: Fc1ccc(C2CNN=N2)cc1, 3.2, 2.5
CC1(B(O)O)CC(Cl)C(C(=O)OCS(C)(=O)=O)CC1(S)S: CC1(B(O)O)CC(Cl)C(=C(O)OCS(C)(=O)=O)CC1(S)S, 102.8, 102.5
ClC1=NNCC1: ClC1=CCNN1, 59.1, 58.6
NC(=O)C(C=O)CCCO: NC(O)=C(C=O)CCCO, 20.1, 16.6
NC(=O)C(C=O)CCCO: NC(=O)C(=CO)CCCO, 0.3, -2.9
NC(=O)C(C=O)CCCO: N=C(O)C(C=O)CCCO, 64.0, 62.7
NC(=O)C(C=O)CCCO: N=C(O)C(=CO)CCCO, 67.9, 67.3
CS(=O)CC=O: CS(=O)C=CO, 3.7, 8.1